Calculated tautomers (isolated molecules, 298.15 K, ±1.9 kJ/mol):

tautomer A,tautomer B,ΔH (A to B) (kJ/mol),ΔG (A to B) (kJ/mol)
OB(O)C1C=C(O)C=CC1,O=C1C=CCC(B(O)O)C1,-47,-47
OB(O)C1C=CC=C(O)C1,O=C1C=CCC(B(O)O)C1,-37,-38
OB(O)C1C=CCC(O)=C1,O=C1C=CCC(B(O)O)C1,-41,-39
O=C1CC=CC(B(O)O)C1,O=C1C=CCC(B(O)O)C1,-3,-4
O=C(O)C1=CCC=C(O)C1,O=C1C=CCC(C(=O)O)C1,-31,-30
O=C1C=C(C(=O)O)CCC1,O=C1C=CCC(C(=O)O)C1,6,6
OC1=CC(=C(O)O)CC=C1,O=C1C=CCC(C(=O)O)C1,-134,-129
O=C1CC=CC(=C(O)O)C1,O=C1C=CCC(C(=O)O)C1,-96,-93
OC1=CC(C(F)F)CC=C1,O=C1C=CCC(C(F)F)C1,-46,-47
OC1=CC=CC(C(F)F)C1,O=C1C=CCC(C(F)F)C1,-42,-42
OC1=CC(C(F)F)C=CC1,O=C1C=CCC(C(F)F)C1,-42,-42
O=C1CC=CC(C(F)F)C1,O=C1C=CCC(C(F)F)C1,-15,-14
OC1=CC=CC(C2CCC2)C1,O=C1C=CCC(C2CCC2)C1,-46,-46
OC1=CC(C2CCC2)CC=C1,O=C1C=CCC(C2CCC2)C1,-53,-53
O=C1CC=CC(C2CCC2)C1,O=C1C=CCC(C2CCC2)C1,-14,-13
OC1=CC(C2CCC2)C=CC1,O=C1C=CCC(C2CCC2)C1,-48,-48
OC1=CC(CCl)C=CC1,O=C1C=CCC(CCl)C1,-46,-45
O=C1CC=CC(CCl)C1,O=C1C=CCC(CCl)C1,-14,-13
OC1=CC=CC(CCl)C1,O=C1C=CCC(CCl)C1,-41,-41
OC1=CC(CCl)CC=C1,O=C1C=CCC(CCl)C1,-47,-47
OC1=CC=CC(CF)C1,O=C1C=CCC(CF)C1,-45,-45
O=C1CC=CC(CF)C1,O=C1C=CCC(CF)C1,-14,-13
OC1=CC(CF)CC=C1,O=C1C=CCC(CF)C1,-47,-48
OC1=CC(CF)C=CC1,O=C1C=CCC(CF)C1,-46,-45
OC1=CC=CC(F)C1,O=C1C=CCC(F)C1,-44,-44
OC1=CC(F)CC=C1,O=C1C=CCC(F)C1,-50,-50
OC1=CC(F)C=CC1,O=C1C=CCC(F)C1,-46,-46
O=C1CC=CC(F)C1,O=C1C=CCC(F)C1,-19,-17
O=C1CC=CC(O)C1,O=C1C=CCC(O)C1,-18,-16
OC1=CC=CC(O)C1,O=C1C=CCC(O)C1,-43,-43
OC1=CC(O)CC=C1,O=C1C=CCC(O)C1,-45,-45
OC1=CC(O)C=CC1,O=C1C=CCC(O)C1,-45,-45
OC1=CC(OC(F)(F)F)CC=C1,O=C1C=CCC(OC(F)(F)F)C1,-50,-50
OC1=CC=CC(OC(F)(F)F)C1,O=C1C=CCC(OC(F)(F)F)C1,-46,-46
OC1=CC(OC(F)(F)F)C=CC1,O=C1C=CCC(OC(F)(F)F)C1,-45,-44
O=C1CC=CC(OC(F)(F)F)C1,O=C1C=CCC(OC(F)(F)F)C1,-18,-16
OC1=CC(Oc2ccccc2)CC=C1,O=C1C=CCC(Oc2ccccc2)C1,-49,-49
OC1=CC=CC(Oc2ccccc2)C1,O=C1C=CCC(Oc2ccccc2)C1,-47,-47
OC1=CC(Oc2ccccc2)C=CC1,O=C1C=CCC(Oc2ccccc2)C1,-50,-49
O=C1CC=CC(Oc2ccccc2)C1,O=C1C=CCC(Oc2ccccc2)C1,-18,-16
OC1=CC=CC(S)C1,O=C1C=CCC(S)C1,-39,-39
OC1=CC(S)C=CC1,O=C1C=CCC(S)C1,-41,-41
OC1=CC(S)CC=C1,O=C1C=CCC(S)C1,-44,-45
O=C1CC=CC(S)C1,O=C1C=CCC(S)C1,-14,-12
OC1=CC(c2ccco2)C=CC1,O=C1C=CCC(c2ccco2)C1,-51,-50
OC1=CC=CC(c2ccco2)C1,O=C1C=CCC(c2ccco2)C1,-46,-47
OC1=CC(c2ccco2)CC=C1,O=C1C=CCC(c2ccco2)C1,-50,-51
O=C1CC=CC(c2ccco2)C1,O=C1C=CCC(c2ccco2)C1,-16,-15